**Reaction enthalpies from bond strengths, calculated (gas phase, 298.15 K, bond dissociation enthalpies in kJ/mol, from a machine-learned potential, ±2 kJ/mol)**

CC(C)(CN)CC=O + F -> O=CF + CC(C)(C)CN: ΔH -8.7 kJ/mol
  broken: C-C in CC(C)(CN)CC=O 351.4, F-H in F 570.3
  formed: C-F in O=CF 504.0, C-H in CC(C)(C)CN 426.4

CC(C)(CN)CCl + [H][H] -> CN + CC(C)CCl: ΔH -20.1 kJ/mol
  broken: C-C in CC(C)(CN)CCl 329.4, H-H in [H][H] 435.4
  formed: C-H in CN 387.8, C-H in CC(C)CCl 397.1

CC(C)(CN)CS + OO -> NO + CC(C)(CO)CS: ΔH -92.4 kJ/mol
  broken: N-C in CC(C)(CN)CS 364.2, O-O in OO 209.5
  formed: N-O in NO 265.9, C-O in CC(C)(CO)CS 400.2

CC(C)(CO)CC(N)=O + C -> CCO + CC(C)CC(N)=O: ΔH 28.9 kJ/mol
  broken: C-C in CC(C)(CO)CC(N)=O 361.3, C-H in C 438.0
  formed: C-C in CCO 363.9, C-H in CC(C)CC(N)=O 406.5

CC(C)(CO)CC1CC1 + S -> CS + CC(CO)CC1CC1: ΔH 30.0 kJ/mol
  broken: C-C in CC(C)(CO)CC1CC1 366.7, S-H in S 380.5
  formed: C-S in CS 311.1, C-H in CC(CO)CC1CC1 406.1

CC(C)(CO)CCN + N -> NCCN + CC(C)CO: ΔH 55.7 kJ/mol
  broken: C-C in CC(C)(CO)CCN 376.2, N-H in N 448.6
  formed: C-N in NCCN 362.8, C-H in CC(C)CO 406.3